Electron affinities of radicals, computed (isolated molecules, 298.15 K, ±0.019 eV)

radical	anion	electron affinity (eV)
[CH2]C(=O)C(C)C#N	[CH2-]C(=O)C(C)C#N	2.435
C[C](C#N)C(C)=O	CC(=O)[C-](C)C#N	2.616
CC1=C(N)[N]N=C1	Cc1cn[n-]c1N	2.129
Cc1cn[nH]c1[NH]	Cc1cn[nH]c1[NH-]	1.512
CC#CC[C](O)C#N	CC#CC[C-](O)C#N	1.186
CC#CCC([O])C#N	CC#CCC([O-])C#N	3.018
C=CC[SiH2][CH]C=O	C=CC[SiH2][CH-]C=O	2.508